Calculated positions (Å) and forces (eV/Å, ±0.009), a distorted molecule. Atoms in the order of the SMILES, hydrogens last

**[N-]=[N+]=CC(=O)COC(F)(F)F**

Energy above the relaxed shape: 0.373 eV

atom  x (Å)   y (Å)   z (Å)   Fx (eV/Å)  Fy (eV/Å)  Fz (eV/Å)
N1    1.739   -0.267  2.083   0.024      -0.002     0.038
N2    1.886   -0.082  0.982   0.061      0.020      -0.041
C3    2.091   0.137   -0.298  0.047      -0.029     0.091
C4    1.026   0.404   -1.234  -0.152     0.501      -0.514
O5    1.272   0.703   -2.388  0.212      -0.032     -0.092
C6    -0.427  0.374   -0.795  0.893      0.649      -1.044
O7    -0.490  -0.639  0.142   -4.106     -0.754     3.013
C8    -1.784  -0.586  0.852   1.623      -0.285     -0.701
F9    -1.828  -1.592  1.702   0.323      0.267      -0.409
F10   -1.938  0.553   1.536   0.436      -0.407     -0.423
F11   -2.823  -0.681  0.022   0.709      0.004      0.062
H12   3.121   0.166   -0.608  -0.015     0.004      -0.001
H13   -0.695  1.353   -0.394  -0.030     0.002      0.109
H14   -1.033  0.155   -1.669  -0.024     0.062      -0.090